Calculated positions (nm), relaxed molecules. Atoms in the order of the SMILES, hydrogens last

## C=CC[C@@H]1OCOO1

{"atoms": ["C", "C", "C", "C", "O", "C", "O", "O", "H", "H", "H", "H", "H", "H", "H", "H"],
 "positions": [[0.2902, -0.0194, -0.0406], [0.1624, 0.0014, -0.0717], [0.0659, 0.074, 0.0167], [-0.0494, -0.0152, 0.0564], [-0.1261, -0.0549, -0.0563], [-0.2603, -0.0337, -0.0183], [-0.2585, -0.0223, 0.122], [-0.1388, 0.0591, 0.1366], [0.3564, -0.0723, -0.1077], [0.332, 0.0166, 0.0526], [0.123, -0.0357, -0.1655], [0.1157, 0.1086, 0.1072], [0.0236, 0.1605, -0.0348], [-0.0166, -0.1046, 0.11], [-0.3216, -0.1202, -0.0425], [-0.2978, 0.058, -0.064]]}

Bonds of each atom but hydrogen, with their lengths:
C1: C2 0.1332, H9 0.1081, H10 0.1083
C2: C1 0.1332, C3 0.1497, H11 0.1083
C3: C2 0.1497, C4 0.1511, H12 0.1089, H13 0.1092
C4: C3 0.1511, O5 0.1420, O8 0.1412, H14 0.1093
O5: C4 0.1420, C6 0.1411
C6: O5 0.1411, O7 0.1408, H15 0.1087, H16 0.1091
O7: C6 0.1408, O8 0.1455
O8: C4 0.1412, O7 0.1455

Angles: C1–C2–C3 124°, C2–C3–C4 111°, C3–C4–O5 112°, C3–C4–O8 109°, O5–C4–O8 105°, C4–O5–C6 105°, O5–C6–O7 106°, C6–O7–O8 99°, C4–O8–O7 100°

## N#CCC[C@@H](Br)C(F)F

{"atoms": ["N", "C", "C", "C", "C", "Br", "C", "F", "F", "H", "H", "H", "H", "H", "H"],
 "positions": [[0.091, -0.2235, 0.2158], [0.0469, -0.1174, 0.2027], [-0.0083, 0.0161, 0.1796], [0.0202, 0.065, 0.0377], [-0.0337, -0.0277, -0.0694], [-0.2279, -0.0371, -0.0644], [0.0069, 0.0153, -0.2088], [-0.0246, 0.1451, -0.2303], [0.1421, 0.0049, -0.2188], [-0.1156, 0.0125, 0.1981], [0.0355, 0.0847, 0.252], [-0.0229, 0.1642, 0.025], [0.128, 0.073, 0.0228], [0.0007, -0.13, -0.0546], [-0.0384, -0.045, -0.2872]]}

Bonds of each atom but hydrogen, with their lengths:
N1: C2 0.1156
C2: N1 0.1156, C3 0.1463
C3: C2 0.1463, C4 0.1528, H10 0.1089, H11 0.1089
C4: C3 0.1528, C5 0.1516, H12 0.1089, H13 0.1091
C5: C4 0.1516, Br6 0.1945, C7 0.1514, H14 0.1089
Br6: C5 0.1945
C7: C5 0.1514, F8 0.1353, F9 0.1360, H15 0.1088
F8: C7 0.1353
F9: C7 0.1360

Angles: N1–C2–C3 177°, C2–C3–C4 112°, C3–C4–C5 113°, C4–C5–Br6 112°, C4–C5–C7 112°, Br6–C5–C7 108°, C5–C7–F8 111°, C5–C7–F9 108°, F8–C7–F9 107°

## N#Cc1ccc(C(=O)CCC(=O)S)cc1

{"atoms": ["N", "C", "C", "C", "C", "C", "C", "O", "C", "C", "C", "O", "S", "C", "C", "H", "H", "H", "H", "H", "H", "H", "H", "H"],
 "positions": [[-0.4653, 0.2698, 0.2899], [-0.3749, 0.226, 0.2323], [-0.2631, 0.1717, 0.1606], [-0.1381, 0.2338, 0.1694], [-0.0308, 0.181, 0.0998], [-0.0466, 0.0665, 0.0214], [0.073, 0.0142, -0.0516], [0.1798, 0.0711, -0.0433], [0.0575, -0.11, -0.1369], [0.1909, -0.1547, -0.1932], [0.2822, -0.2048, -0.0832], [0.2429, -0.2419, 0.0242], [0.4538, -0.208, -0.1306], [-0.1716, 0.0051, 0.0133], [-0.28, 0.0574, 0.0825], [-0.1264, 0.3221, 0.2303], [0.0669, 0.2268, 0.105], [-0.0128, -0.0882, -0.2176], [0.0138, -0.1893, -0.0764], [0.2406, -0.074, -0.2469], [0.1771, -0.2374, -0.2631], [0.4935, -0.2641, -0.0159], [-0.1854, -0.0835, -0.0467], [-0.377, 0.0103, 0.0768]]}

Bonds of each atom but hydrogen, with their lengths:
N1: C2 0.1158
C2: N1 0.1158, C3 0.1435
C3: C2 0.1435, C4 0.1399, C15 0.1395
C4: C3 0.1399, C5 0.1384, H16 0.1079
C5: C4 0.1384, C6 0.1397, H17 0.1080
C6: C5 0.1397, C7 0.1496, C14 0.1395
C7: C6 0.1496, O8 0.1213, C9 0.1515
O8: C7 0.1213
C9: C7 0.1515, C10 0.1515, H18 0.1092, H19 0.1089
C10: C9 0.1515, C11 0.1515, H20 0.1089, H21 0.1092
C11: C10 0.1515, O12 0.1202, S13 0.1781
O12: C11 0.1202
S13: C11 0.1781, H22 0.1337
C14: C6 0.1395, C15 0.1388, H23 0.1079
C15: C3 0.1395, C14 0.1388, H24 0.1080

Angles: N1–C2–C3 180°, C2–C3–C4 120°, C2–C3–C15 120°, C4–C3–C15 120°, C3–C4–C5 119°, C4–C5–C6 120°, C5–C6–C7 118°, C5–C6–C14 120°, C7–C6–C14 122°, C6–C7–O8 120°, C6–C7–C9 119°, O8–C7–C9 121°, C7–C9–C10 111°, C9–C10–C11 111°, C10–C11–O12 124°, C10–C11–S13 113°, O12–C11–S13 123°, C6–C14–C15 120°, C3–C15–C14 120°

## COC=C=CC[SiH3]

{"atoms": ["C", "O", "C", "C", "C", "C", "Si", "H", "H", "H", "H", "H", "H", "H", "H", "H", "H"],
 "positions": [[0.2449, -0.0412, -0.0559], [0.2076, -0.1721, -0.0945], [0.0734, -0.1904, -0.1082], [-0.0198, -0.0996, -0.0903], [-0.1166, -0.0134, -0.0706], [-0.182, 0.0128, 0.0622], [-0.1185, 0.173, 0.1367], [0.3531, -0.0413, -0.0477], [0.213, 0.0316, -0.1305], [0.2001, -0.015, 0.0402], [0.0499, -0.2918, -0.1372], [-0.1507, 0.0475, -0.1539], [-0.2903, 0.0201, 0.0502], [-0.1614, -0.0691, 0.1313], [-0.1385, 0.2837, 0.041], [0.0259, 0.1607, 0.1651], [-0.19, 0.2045, 0.2621]]}

Bonds of each atom but hydrogen, with their lengths:
C1: O2 0.1415, H8 0.1085, H9 0.1090, H10 0.1092
O2: C1 0.1415, C3 0.1361
C3: O2 0.1361, C4 0.1313, H11 0.1081
C4: C3 0.1313, C5 0.1311
C5: C4 0.1311, C6 0.1503, H12 0.1087
C6: C5 0.1503, Si7 0.1877, H13 0.1092, H14 0.1091
Si7: C6 0.1877, H15 0.1477, H16 0.1477, H17 0.1477

Angles: C1–O2–C3 114°, O2–C3–C4 126°, C3–C4–C5 177°, C4–C5–C6 125°, C5–C6–Si7 111°

## CC(=O)SC[SiH3]

{"atoms": ["C", "C", "O", "S", "C", "Si", "H", "H", "H", "H", "H", "H", "H", "H"],
 "positions": [[-0.1913, -0.1224, 0.1371], [-0.1116, -0.0194, 0.0615], [-0.1559, 0.0454, -0.0301], [0.0552, -0.0028, 0.1192], [0.1148, 0.1176, -0.0014], [0.1616, 0.0336, -0.1628], [-0.1415, -0.1535, 0.2286], [-0.2047, -0.2091, 0.0725], [-0.2894, -0.0812, 0.1596], [0.0363, 0.1918, -0.0156], [0.201, 0.1661, 0.044], [0.1901, 0.1352, -0.2659], [0.0524, -0.0544, -0.2075], [0.283, -0.0471, -0.1394]]}

Bonds of each atom but hydrogen, with their lengths:
C1: C2 0.1506, H7 0.1087, H8 0.1089, H9 0.1088
C2: C1 0.1506, O3 0.1206, S4 0.1773
O3: C2 0.1206
S4: C2 0.1773, C5 0.1805
C5: S4 0.1805, Si6 0.1879, H10 0.1089, H11 0.1088
Si6: C5 0.1879, H12 0.1475, H13 0.1472, H14 0.1476

Angles: C1–C2–O3 124°, C1–C2–S4 113°, O3–C2–S4 123°, C2–S4–C5 99°, S4–C5–Si6 111°

## OCC[C@H]1CC[C@H](CO)CC1

{"atoms": ["O", "C", "C", "C", "C", "C", "C", "C", "O", "C", "C", "H", "H", "H", "H", "H", "H", "H", "H", "H", "H", "H", "H", "H", "H", "H", "H", "H", "H"],
 "positions": [[0.2509, -0.061, -0.2779], [0.3048, -0.0771, -0.1471], [0.1987, -0.1406, -0.0599], [0.0675, -0.063, -0.0521], [-0.034, -0.1399, 0.0321], [-0.1667, -0.0661, 0.0439], [-0.1473, 0.0738, 0.1012], [-0.2784, 0.1499, 0.1112], [-0.3747, 0.0861, 0.1939], [-0.0469, 0.1515, 0.0167], [0.086, 0.0777, 0.0042], [0.32, -0.0273, -0.3351], [0.3352, 0.0197, -0.1063], [0.3931, -0.1415, -0.1498], [0.1783, -0.241, -0.0979], [0.2399, -0.1522, 0.0408], [0.0277, -0.0537, -0.1536], [-0.0497, -0.2392, -0.0106], [0.0079, -0.1552, 0.1323], [-0.2119, -0.0567, -0.0555], [-0.2371, -0.1222, 0.1053], [-0.1062, 0.0642, 0.2027], [-0.3245, 0.1567, 0.0126], [-0.2594, 0.252, 0.146], [-0.3394, 0.0828, 0.283], [-0.0309, 0.2509, 0.0592], [-0.0892, 0.1662, -0.0832], [0.1536, 0.1353, -0.0591], [0.133, 0.0704, 0.103]]}

Bonds of each atom but hydrogen, with their lengths:
O1: C2 0.1424, H12 0.0958
C2: O1 0.1424, C3 0.1513, H13 0.1094, H14 0.1093
C3: C2 0.1513, C4 0.1526, H15 0.1093, H16 0.1094
C4: C3 0.1526, C5 0.1527, C11 0.1527, H17 0.1094
C5: C4 0.1527, C6 0.1523, H18 0.1092, H19 0.1097
C6: C5 0.1523, C7 0.1524, H20 0.1096, H21 0.1090
C7: C6 0.1524, C8 0.1519, C10 0.1525, H22 0.1099
C8: C7 0.1519, O9 0.1421, H23 0.1091, H24 0.1095
O9: C8 0.1421, H25 0.0959
C10: C7 0.1525, C11 0.1525, H26 0.1093, H27 0.1095
C11: C4 0.1527, C10 0.1525, H28 0.1091, H29 0.1097

Angles: O1–C2–C3 108°, C2–C3–C4 115°, C3–C4–C5 110°, C3–C4–C11 113°, C5–C4–C11 110°, C4–C5–C6 112°, C5–C6–C7 111°, C6–C7–C8 112°, C6–C7–C10 110°, C8–C7–C10 110°, C7–C8–O9 113°, C7–C10–C11 112°, C4–C11–C10 112°

## O=[N+]([O-])[C@@H]1CC[C@@H]1c1ccco1

{"atoms": ["O", "N", "O", "C", "C", "C", "C", "C", "C", "C", "C", "O", "H", "H", "H", "H", "H", "H", "H", "H", "H"],
 "positions": [[-0.108, -0.2123, 0.122], [-0.1282, -0.1495, 0.0194], [-0.113, -0.1931, -0.0939], [-0.1668, -0.0067, 0.0357], [-0.2288, 0.0546, -0.0904], [-0.0898, 0.1078, -0.1315], [-0.0416, 0.0851, 0.0135], [0.0936, 0.0316, 0.0378], [0.1775, -0.0462, -0.0354], [0.293, -0.0687, 0.0461], [0.27, -0.0031, 0.1623], [0.149, 0.0588, 0.1595], [-0.2177, -0.0007, 0.1311], [-0.278, -0.0147, -0.1579], [-0.2972, 0.1345, -0.0627], [-0.0832, 0.2096, -0.1691], [-0.0405, 0.0399, -0.2005], [-0.0564, 0.1744, 0.0742], [0.1589, -0.0841, -0.1343], [0.3804, -0.1263, 0.0215], [0.3269, 0.0091, 0.2526]]}

Bonds of each atom but hydrogen, with their lengths:
O1: N2 0.1220
N2: O1 0.1220, O3 0.1223, C4 0.1488
O3: N2 0.1223
C4: N2 0.1488, C5 0.1533, C7 0.1568, H13 0.1083
C5: C4 0.1533, C6 0.1544, H14 0.1085, H15 0.1088
C6: C5 0.1544, C7 0.1545, H16 0.1087, H17 0.1086
C7: C4 0.1568, C6 0.1545, C8 0.1474, H18 0.1090
C8: C7 0.1474, C9 0.1358, O12 0.1365
C9: C8 0.1358, C10 0.1431, H19 0.1075
C10: C9 0.1431, C11 0.1354, H20 0.1075
C11: C10 0.1354, O12 0.1359, H21 0.1074
O12: C8 0.1365, C11 0.1359

Angles: O1–N2–O3 125°, O1–N2–C4 116°, O3–N2–C4 118°, N2–C4–C5 113°, N2–C4–C7 110°, C5–C4–C7 88°, C4–C5–C6 90°, C5–C6–C7 89°, C4–C7–C6 88°, C4–C7–C8 120°, C6–C7–C8 120°, C7–C8–C9 133°, C7–C8–O12 117°, C9–C8–O12 110°, C8–C9–C10 106°, C9–C10–C11 106°, C10–C11–O12 111°, C8–O12–C11 107°

## N#Cc1ccc(-c2ncccc2O)cc1

{"atoms": ["N", "C", "C", "C", "C", "C", "C", "N", "C", "C", "C", "C", "O", "C", "C", "H", "H", "H", "H", "H", "H", "H", "H"],
 "positions": [[-0.3006, 0.1221, -0.4785], [-0.2376, 0.097, -0.3847], [-0.1596, 0.0661, -0.2683], [-0.0476, 0.1435, -0.2368], [0.027, 0.1138, -0.124], [-0.0092, 0.0076, -0.0406], [0.0729, -0.0215, 0.0792], [0.2058, -0.0152, 0.0628], [0.2844, -0.0415, 0.1667], [0.2352, -0.0746, 0.2925], [0.0982, -0.0778, 0.3115], [0.0152, -0.05, 0.2036], [-0.1188, -0.0497, 0.2266], [-0.1204, -0.0702, -0.0741], [-0.1956, -0.0414, -0.1872], [-0.02, 0.2259, -0.3009], [0.1146, 0.1719, -0.0993], [0.3909, -0.0362, 0.1485], [0.3029, -0.0959, 0.3739], [0.0539, -0.0998, 0.4075], [-0.1644, -0.0155, 0.1492], [-0.1463, -0.1562, -0.0138], [-0.2809, -0.1023, -0.2135]]}

Bonds of each atom but hydrogen, with their lengths:
N1: C2 0.1157
C2: N1 0.1157, C3 0.1435
C3: C2 0.1435, C4 0.1397, C15 0.1394
C4: C3 0.1397, C5 0.1385, H16 0.1080
C5: C4 0.1385, C6 0.1398, H17 0.1080
C6: C5 0.1398, C7 0.1481, C14 0.1398
C7: C6 0.1481, N8 0.1341, C12 0.1401
N8: C7 0.1341, C9 0.1329
C9: N8 0.1329, C10 0.1391, H18 0.1082
C10: C9 0.1391, C11 0.1383, H19 0.1080
C11: C10 0.1383, C12 0.1389, H20 0.1080
C12: C7 0.1401, C11 0.1389, O13 0.1360
O13: C12 0.1360, H21 0.0961
C14: C6 0.1398, C15 0.1388, H22 0.1082
C15: C3 0.1394, C14 0.1388, H23 0.1081

Angles: N1–C2–C3 180°, C2–C3–C4 120°, C2–C3–C15 120°, C4–C3–C15 120°, C3–C4–C5 120°, C4–C5–C6 121°, C5–C6–C7 119°, C5–C6–C14 119°, C7–C6–C14 122°, C6–C7–N8 116°, C6–C7–C12 122°, N8–C7–C12 122°, C7–N8–C9 119°, N8–C9–C10 123°, C9–C10–C11 119°, C10–C11–C12 119°, C7–C12–C11 119°, C7–C12–O13 124°, C11–C12–O13 117°, C6–C14–C15 121°, C3–C15–C14 120°